**Computed bond dissociation enthalpy by substituent (gas phase, 298.15 K, machine-learned potential, ±0.5 kcal/mol)**

substituent: molecule | product | bond dissociation enthalpy (kcal/mol)
methyl: Cc1cccnc1Cl | Cc1[c]ccnc1Cl + [H] | 112.4
tert-butyl: CC(C)(C)c1cccnc1Cl | CC(C)(C)c1[c]ccnc1Cl + [H] | 110.2
chloro: Clc1cccnc1Cl | Clc1[c]ccnc1Cl + [H] | 114.1
ethynyl: C#Cc1cccnc1Cl | C#Cc1[c]ccnc1Cl + [H] | 113.8
methylthio: CSc1cccnc1Cl | CSc1[c]ccnc1Cl + [H] | 113.1
phenyl: Clc1ncccc1-c1ccccc1 | Clc1ncc[c]c1-c1ccccc1 + [H] | 112.8
methoxycarbonyl: COC(=O)c1cccnc1Cl | COC(=O)c1[c]ccnc1Cl + [H] | 113.5
isopropyl: CC(C)c1cccnc1Cl | CC(C)c1[c]ccnc1Cl + [H] | 111.6
dimethylamino: CN(C)c1cccnc1Cl | CN(C)c1[c]ccnc1Cl + [H] | 111.9
vinyl: C=Cc1cccnc1Cl | C=Cc1[c]ccnc1Cl + [H] | 112.0
hydroxy: Oc1cccnc1Cl | Oc1[c]ccnc1Cl + [H] | 114.7
mercapto: Sc1cccnc1Cl | Sc1[c]ccnc1Cl + [H] | 113.0

benzyl: CC#CNC(=S)NCc1ccccc1 | CC#C[NH] + S=[C]NCc1ccccc1 | 74.7
carbamoyl: CC#CNC(=S)NC(N)=O | CC#C[NH] + NC(=O)N[C]=S | 75.1
methyl: CC#CNC(=S)NC | CC#C[NH] + CN[C]=S | 74.8
trifluoromethoxy: CC#CNC(=S)NOC(F)(F)F | CC#C[NH] + FC(F)(F)ON[C]=S | 71.0
H: CC#CNC(N)=S | CC#C[NH] + N[C]=S | 75.5
cyano: CC#CNC(=S)NC#N | CC#C[NH] + N#CN[C]=S | 76.9
mercapto: CC#CNC(=S)NS | CC#C[NH] + S=[C]NS | 72.4

2-oxopropyl: C=CCCC#CCC(C)=O | C=CC[CH]C#CCC(C)=O + [H] | 89.4
4-nitrophenyl: C=CCCC#Cc1ccc([N+](=O)[O-])cc1 | C=CC[CH]C#Cc1ccc([N+](=O)[O-])cc1 + [H] | 86.2
fluoromethyl: C=CCCC#CCF | C=CC[CH]C#CCF + [H] | 89.1
H: C#CCCC=C | C#C[CH]CC=C + [H] | 89.2
amino: C=CCCC#CN | C=CC[CH]C#CN + [H] | 87.9
trifluoromethoxy: C=CCCC#COC(F)(F)F | C=CC[CH]C#COC(F)(F)F + [H] | 90.1
cyclobutyl: C=CCCC#CC1CCC1 | C=CC[CH]C#CC1CCC1 + [H] | 88.5